Relaxed molecules: calculated positions (Å); atoms in the order of the SMILES, hydrogens last

atom x y z
C1 1.444 -3.184 -1.189
O2 0.446 -2.719 -2.101
C3 -0.155 -1.567 -1.781
C4 -1.137 -1.086 -2.655
C5 -1.732 0.100 -2.293
N6 -1.406 0.772 -1.174
C7 -0.458 0.226 -0.409
Si8 -0.008 1.178 1.167
C9 1.323 0.232 2.062
C10 -1.554 1.320 2.199
C11 0.588 2.866 0.648
N12 0.187 -0.932 -0.675
H13 1.809 -4.110 -1.616
H14 1.012 -3.357 -0.206
H15 2.247 -2.457 -1.098
H16 -1.398 -1.625 -3.552
H17 -2.501 0.542 -2.912
H18 0.975 -0.768 2.322
H19 1.616 0.741 2.982
H20 2.207 0.120 1.435
H21 -1.936 0.337 2.476
H22 -1.364 1.881 3.115
H23 -2.332 1.837 1.636
H24 1.474 2.792 0.018
H25 -0.187 3.381 0.082
H26 0.842 3.478 1.517

SMILES: COc1ccnc([Si](C)(C)C)n1


atom x y z
C1 -0.235 -2.700 0.489
C2 -0.348 -1.461 1.375
C3 0.132 -1.820 2.782
C4 -1.808 -1.018 1.451
C5 0.566 -0.341 0.856
C6 0.289 0.211 -0.536
O7 -0.870 1.046 -0.575
C8 1.509 0.975 -1.026
O9 1.278 1.590 -2.298
P10 0.398 2.908 -2.361
O11 0.343 3.620 -1.090
O12 1.022 3.738 -3.537
O13 -0.975 2.452 -2.994
H14 0.800 -3.037 0.414
H15 -0.609 -2.515 -0.518
H16 -0.823 -3.516 0.910
H17 0.065 -0.957 3.446
H18 1.169 -2.158 2.769
H19 -0.480 -2.618 3.203
H20 -2.408 -1.807 1.906
H21 -2.214 -0.798 0.466
H22 -1.911 -0.119 2.061
H23 0.534 0.501 1.556
H24 1.594 -0.716 0.873
H25 0.073 -0.593 -1.240
H26 -0.658 1.878 -0.127
H27 1.787 1.745 -0.304
H28 2.345 0.295 -1.169
H29 0.825 3.381 -4.406
H30 -1.393 1.833 -2.376

SMILES: CC(C)(C)C[C@@H](O)COP(=O)(O)O


atom x y z
C1 -0.290 0.608 -3.113
C2 -0.156 0.834 -1.624
C3 -1.479 0.944 -0.893
Si4 -1.368 1.030 0.992
C5 0.143 2.025 1.466
C6 -1.282 -0.682 1.726
C7 -2.904 1.895 1.611
O8 0.539 -0.312 -1.041
C9 1.861 -0.284 -1.103
O10 2.534 0.587 -1.593
C11 2.523 -1.484 -0.467
O12 1.550 -2.398 0.034
C13 2.060 -3.430 0.719
F14 2.916 -4.155 -0.010
F15 2.727 -3.038 1.810
F16 1.065 -4.207 1.095
H17 -0.826 1.443 -3.562
H18 -0.854 -0.305 -3.301
H19 0.688 0.531 -3.585
H20 0.464 1.710 -1.433
H21 -2.123 0.108 -1.181
H22 -1.975 1.852 -1.249
H23 0.107 3.030 1.044
H24 1.066 1.554 1.122
H25 0.210 2.127 2.551
H26 -1.209 -0.633 2.814
H27 -0.423 -1.235 1.347
H28 -2.179 -1.253 1.480
H29 -2.962 2.919 1.239
H30 -3.807 1.372 1.288
H31 -2.919 1.935 2.701
H32 3.145 -1.964 -1.221
H33 3.160 -1.120 0.338

SMILES: C[C@@H](C[Si](C)(C)C)OC(=O)COC(F)(F)F